**Calculated bond dissociation enthalpy by substituent (gas phase, 298.15 K, machine-learned potential, ±0.5 kcal/mol)**

| substituent | molecule | product | bond dissociation enthalpy (kcal/mol) |
| --- | --- | --- | --- |
| mercapto | CC(=O)c1ccnc(S)c1 | CC(=O)c1c[c]nc(S)c1 + [H] | 108.2 |
| cyclopropyl | CC(=O)c1ccnc(C2CC2)c1 | CC(=O)c1c[c]nc(C2CC2)c1 + [H] | 107.1 |
| ethyl | CCc1cc(C(C)=O)ccn1 | CCc1cc(C(C)=O)c[c]n1 + [H] | 107.1 |
| nitro | CC(=O)c1ccnc([N+](=O)[O-])c1 | CC(=O)c1c[c]nc([N+](=O)[O-])c1 + [H] | 109.5 |
| acetyl | CC(=O)c1ccnc(C(C)=O)c1 | CC(=O)c1c[c]nc(C(C)=O)c1 + [H] | 108.3 |
| vinyl | C=Cc1cc(C(C)=O)ccn1 | C=Cc1cc(C(C)=O)c[c]n1 + [H] | 107.0 |
| ethynyl | C#Cc1cc(C(C)=O)ccn1 | C#Cc1cc(C(C)=O)c[c]n1 + [H] | 107.8 |
| carbamoyl | CC(=O)c1ccnc(C(N)=O)c1 | CC(=O)c1c[c]nc(C(N)=O)c1 + [H] | 108.8 |
| methoxy | COc1cc(C(C)=O)ccn1 | COc1cc(C(C)=O)c[c]n1 + [H] | 108.5 |
| acetoxy | CC(=O)Oc1cc(C(C)=O)ccn1 | CC(=O)Oc1cc(C(C)=O)c[c]n1 + [H] | 108.8 |
| chloro | CC(=O)c1ccnc(Cl)c1 | CC(=O)c1c[c]nc(Cl)c1 + [H] | 108.7 |
| trifluoromethyl | CC(=O)c1ccnc(C(F)(F)F)c1 | CC(=O)c1c[c]nc(C(F)(F)F)c1 + [H] | 108.0 |
| methoxycarbonyl | COC(=O)c1cc(C(C)=O)ccn1 | COC(=O)c1cc(C(C)=O)c[c]n1 + [H] | 108.1 |
| cyano | CC(=O)c1ccnc(C#N)c1 | CC(=O)c1c[c]nc(C#N)c1 + [H] | 108.7 |
| carboxy | CC(=O)c1ccnc(C(=O)O)c1 | CC(=O)c1c[c]nc(C(=O)O)c1 + [H] | 109.7 |
| phenyl | CC(=O)c1ccnc(-c2ccccc2)c1 | CC(=O)c1c[c]nc(-c2ccccc2)c1 + [H] | 107.0 |
| H | CC(=O)c1ccncc1 | CC(=O)c1c[c]ncc1 + [H] | 107.5 |
| methylthio | CSc1cc(C(C)=O)ccn1 | CSc1cc(C(C)=O)c[c]n1 + [H] | 108.1 |
| amino | CC(=O)c1ccnc(N)c1 | CC(=O)c1c[c]nc(N)c1 + [H] | 107.7 |
| hydroxymethyl | CC(=O)c1ccnc(CO)c1 | CC(=O)c1c[c]nc(CO)c1 + [H] | 108.7 |